# Geometry of O=Cc1c(OC(=O)c2nccs2)cc2cccnc2c1O, C14H8N2O4S (computed, gas phase, Å, at the energy minimum)

Rotational constants (GHz): 0.629, 0.150, 0.122

29
C14H8N2O4S
H -1.398 4.202 4.256
C 0.251 1.695 3.179
C -0.567 0.669 -1.218
C 0.592 0.683 2.155
N -0.073 -2.003 -3.676
N -0.658 2.624 3.058
O -0.232 0.799 1.098
H 0.327 3.476 6.137
C 0.356 -1.265 -0.044
C 0.840 -3.937 -2.574
H 0.705 -1.746 0.854
O 1.486 -0.108 2.286
C -0.101 0.015 -0.039
O -0.964 0.530 -3.558
H -1.084 2.531 -0.195
H 1.191 -4.953 -2.675
H -1.254 1.445 -3.337
C -1.069 2.036 -1.171
C 0.376 -1.969 -1.280
S 1.113 1.688 4.667
C 0.187 3.025 5.170
C -0.698 3.384 4.190
O -1.473 2.633 -2.167
C -0.549 -0.019 -2.430
C -0.070 -1.371 -2.478
C 0.369 -3.241 -3.707
C 0.843 -3.300 -1.362
H 0.359 -3.729 -4.674
H 1.197 -3.794 -0.467